Torsional energies, calculated (gas phase, the rest relaxed at each angle, atoms numbered as in the SMILES, hydrogens last, ±0.4 kJ/mol)

**FC[C@@H]1O[C@@H]1F**

| F1-C2-C3-O4 angle (degrees) | energy (kJ/mol) |
| --- | --- |
| 0 | 19.4 |
| 60 | 14.4 |
| 120 | 11.0 |
| 180 | 0.6 |
| 240 | 4.2 |
| 300 | 4.3 |

**O=S1(=O)CCC=C1C(F)F**

| C6-C7-C8-F9 angle (degrees) | energy (kJ/mol) |
| --- | --- |
| 0 | 0.0 |
| 60 | 3.8 |
| 120 | 1.1 |
| 180 | 12.2 |
| 240 | 1.1 |
| 300 | 3.8 |